Bonds broken and formed, calculated (isolated molecules, 298.15 K, bond dissociation enthalpies in kcal/mol, ±0.5 kcal/mol)

Cc1cccc(OCC#N)c1 + hydrogen ([H][H]) -> hydrogen cyanide (C#N) + COc1cccc(C)c1
Broken: C-C in Cc1cccc(OCC#N)c1 113.3, H-H in hydrogen ([H][H]) 104.1
Formed: C-H in hydrogen cyanide (C#N) 126.3, C-H in COc1cccc(C)c1 97.5
ΔH = 217.4 - 223.8 = -6.4 kcal/mol